Geometry (computed, gas phase, Å, at the energy minimum)

CC/C=C/CCC#N, C7H11N:

19
CC/C=C/CCC#N C7H11N
H 0.3988 0.3788 -2.7864
H -1.4018 0.1886 0.4355
C 0.4720 0.9698 -0.0678
H -0.4008 -0.3969 2.7115
H 0.2947 2.8650 -1.0092
H 1.1858 -0.5206 1.9597
H 0.2462 -2.7656 2.3370
C -0.1228 -2.1567 1.5125
C 0.0339 1.8239 -1.2149
C -0.3398 0.2054 0.6631
H 1.5347 0.9756 0.1634
N -2.6747 -2.6524 1.1934
C 0.1189 -0.6658 1.7899
H 0.3870 2.0537 -3.3444
H -1.0522 1.7798 -1.3032
C 0.6853 1.3976 -2.5282
C -1.5444 -2.4513 1.3295
H 0.4070 -2.4593 0.6098
H 1.7722 1.4303 -2.4513

Rotational constants (GHz): 3.942, 0.834, 0.763

O=C(/C=C\[C@H](O)c1ccccc1)C1CCC1, C14H16O2:

32
O=C(/C=C\[C@H](O)c1ccccc1)C1CCC1 C14H16O2
C -1.9636 3.0025 -0.6149
H 2.0732 -3.2236 1.5161
H -4.0516 3.6555 -0.0438
H 0.3727 -1.7109 -2.0987
H 1.2661 2.2227 -0.2605
C -0.4359 1.6801 1.0021
H 2.1290 0.0318 -0.6339
C 1.9057 -3.3218 0.4544
C 0.7678 1.3766 0.1965
C -2.3923 3.3573 1.4698
C -1.1202 2.9782 0.6952
H -0.3866 3.7863 0.6803
H 2.9729 -5.1724 0.2727
H -0.4532 -1.0935 0.3403
C -3.0007 3.8601 0.1420
H 0.3261 -0.5785 2.3052
C 2.4055 -4.4148 -0.2496
H -2.2902 4.0640 2.2887
H -2.3536 2.0087 -0.8337
C 1.4439 -3.5593 -2.2802
H 1.2567 -3.6487 -3.3411
O -0.8767 0.9061 1.8397
H -2.8872 2.4574 1.8296
C 1.2400 0.1406 -0.0233
H -2.8114 4.9219 -0.0059
C 0.9471 -2.4686 -1.5787
O 0.8732 -1.2654 1.9020
C 2.1771 -4.5374 -1.6145
H -1.4999 3.4135 -1.5077
C 0.6279 -1.1376 0.5164
H 2.5636 -5.3887 -2.1567
C 1.1745 -2.3421 -0.2080

Rotational constants (GHz): 1.520, 0.214, 0.199

C=C/C=C(\C#CC)C(=O)Cc1ccccc1, C15H14O:

30
C=C/C=C(\C#CC)C(=O)Cc1ccccc1 C15H14O
H -1.2491 -4.4985 -2.7944
C -2.3923 2.2257 -0.8392
H 2.7016 -0.8654 1.2772
H -0.3796 -3.4323 -0.7387
H -0.2710 2.1742 1.7193
C 1.6481 2.8394 1.0221
C 0.0426 -1.6583 1.0796
O 0.6249 -2.7019 1.2953
C -1.7390 -3.5680 -3.0485
C -1.6403 -2.4953 -2.2493
H 3.6499 3.2059 0.3353
H -2.3084 -3.5362 -3.9653
H -1.6122 2.9718 -0.6914
C 2.9412 2.4638 0.6747
C 0.1298 -0.4993 2.0491
H -2.1353 -1.5693 -2.5139
C -0.8869 -2.5167 -1.0189
C -0.7643 -1.4677 -0.1715
H 1.3483 3.8760 0.9540
H -2.7683 2.3228 -1.8557
C -1.3737 -0.2026 -0.4180
C -1.8574 0.8888 -0.6108
C 2.4068 0.1738 1.2057
H 4.3210 0.8285 0.4991
C 3.3177 1.1282 0.7672
C 0.7376 1.8825 1.4564
C 1.1081 0.5433 1.5560
H -3.2088 2.4418 -0.1521
H -0.8526 -0.0457 2.1750
H 0.4619 -0.9094 3.0018

Rotational constants (GHz): 0.747, 0.346, 0.282

NC[C@H]([SiH3])Br, C2H8BrNSi:

13
NC[C@H]([SiH3])Br C2H8BrNSi
H 1.0046 1.3879 1.2978
N 0.5523 -0.7167 1.3631
H -0.7002 0.9332 1.3939
C 0.1115 0.7254 -0.5430
C 0.2643 0.6539 0.9625
H 0.5649 -0.8019 2.3695
H -1.3537 -0.2176 -2.6335
H 1.4693 -0.9868 1.0291
Si -1.0034 -0.6216 -1.2574
Br 1.8739 0.5331 -1.4004
H -0.2169 1.7174 -0.8463
H -0.3313 -1.9263 -1.2907
H -2.2355 -0.6801 -0.4446

Rotational constants (GHz): 3.005, 1.711, 1.259

OCCC(O)(O)B(O)O, C3H9BO5:

18
OCCC(O)(O)B(O)O C3H9BO5
H 2.9289 -1.2541 1.7810
H -0.9558 0.0121 1.4211
C 0.4972 0.1012 -0.1450
H 1.3913 -0.1498 -1.8532
O 2.1205 -1.2751 1.2647
O 0.3469 1.4934 -0.3553
H -1.7452 -1.0024 -1.3399
H -2.7950 -0.9893 0.0944
H -0.5595 1.6419 -0.6582
H -0.5158 -1.5541 0.7407
B 1.8096 -0.0562 0.7568
C -1.9615 -0.4903 -0.4032
O 0.6579 -0.5687 -1.3966
C -0.7418 -0.5174 0.4917
H -2.9745 0.9086 -1.3365
H 2.1926 1.8010 0.6060
O 2.6040 1.0184 0.9887
O -2.2999 0.8808 -0.6571

Rotational constants (GHz): 2.883, 1.026, 0.924